Calculated positions (Å) and forces (meV/Å, ±9), a distorted molecule. Atoms in the order of the SMILES, hydrogens last

## C(=N\Cc1cccs1)/Oc1ccccc1

Energy above the relaxed shape: 299 meV

{"atoms": ["C", "N", "C", "C", "C", "C", "C", "S", "O", "C", "C", "C", "C", "C", "C", "H", "H", "H", "H", "H", "H", "H", "H", "H", "H", "H"],
 "positions": [[0.286, -1.954, 0.0], [-0.578, -1.08, -0.269], [-1.278, -1.224, -1.532], [-0.998, -0.047, -2.417], [-0.876, -0.026, -3.778], [-0.644, 1.3, -4.376], [-0.61, 2.223, -3.306], [-0.831, 1.531, -1.755], [1.043, -1.953, 1.119], [0.915, -0.87, 1.985], [0.498, -1.131, 3.278], [0.433, -0.083, 4.192], [0.78, 1.205, 3.805], [1.2, 1.447, 2.499], [1.273, 0.409, 1.58], [0.533, -2.818, -0.615], [-2.346, -1.274, -1.313], [-1.005, -2.139, -2.072], [-0.94, -0.915, -4.386], [-0.525, 1.509, -5.34], [-0.443, 3.283, -3.407], [0.234, -2.141, 3.555], [0.108, -0.278, 5.204], [0.725, 2.017, 4.514], [1.472, 2.447, 2.194], [1.587, 0.584, 0.561]],
 "forces": [[7.0, 5.0, 22.0], [24.0, 1.0, 8.0], [-39.0, -34.0, -40.0], [63.0, 186.0, -358.0], [224.0, 885.0, -1085.0], [-816.0, -1175.0, 7129.0], [67.0, -673.0, -1782.0], [37.0, 67.0, -372.0], [-24.0, -5.0, -43.0], [-3.0, 32.0, 24.0], [0.0, -13.0, 2.0], [-10.0, -38.0, 10.0], [14.0, 24.0, -36.0], [-3.0, -31.0, 5.0], [8.0, 7.0, -23.0], [3.0, -2.0, 2.0], [24.0, 2.0, -1.0], [0.0, 4.0, 5.0], [-23.0, -123.0, 67.0], [457.0, 803.0, -3695.0], [-2.0, 44.0, 126.0], [0.0, 18.0, -1.0], [2.0, 2.0, -5.0], [0.0, 10.0, 18.0], [-1.0, 6.0, 1.0], [-7.0, -1.0, 20.0]]}